Conformers of CC(=O)NNC(=O)NC(F)F (calculated, gas phase, atoms numbered as in the SMILES, hydrogens last, ±0.4 kJ/mol):

| conformer | shape | relative energy (kJ/mol) |
| --- | --- | --- |
| 1 | C1-C2-N4-N5 167°; C2-N4-N5-C6 93°; N4-N5-C6-O7 -162°; N5-C6-N8-C9 179°; C6-N8-C9-F10 120° | 0.00 |
| 2 | C1-C2-N4-N5 -16°; C2-N4-N5-C6 115°; N4-N5-C6-O7 171°; N5-C6-N8-C9 -180°; C6-N8-C9-F10 -118° | 2.78 |
| 3 | C1-C2-N4-N5 174°; C2-N4-N5-C6 -127°; N4-N5-C6-O7 -14°; N5-C6-N8-C9 168°; C6-N8-C9-F10 143° | 5.10 |
| 4 | C1-C2-N4-N5 -172°; C2-N4-N5-C6 124°; N4-N5-C6-O7 14°; N5-C6-N8-C9 -170°; C6-N8-C9-F10 -141° | 5.20 |